## Reaction thermochemistry (computed, gas phase, 298.15 K, ±0.03 eV)

| reaction | type | heat of reaction (eV) | Gibbs energy of reaction (eV) |
| --- | --- | --- | --- |
| C#CCC(CCC#N)[N+](=O)[O-] + C (methane) -> C#CCC[N+](=O)[O-] + CCCC#N | exchange of groups with methane | 0.213 | 0.103 |
| C#CCC(CCC#N)[N+](=O)[O-] + ClCl (chlorine) -> C#CCC(Cl)(CCC#N)[N+](=O)[O-] + Cl (hydrogen chloride) | chlorination of a saturated carbon | -1.053 | -1.008 |
| C#CCC(CCC#N)[N+](=O)[O-] + 3 [H][H] (hydrogen) -> C#CCC(N)CCC#N + 2 O (water) | reduction of the nitro group with hydrogen | -4.629 | -4.476 |
| C#CCC(CCC#N)[N+](=O)[O-] + O (water) -> C#CCC(CCC(N)=O)[N+](=O)[O-] | addition of water to the C≡N bond | -0.845 | -0.344 |
| C#CCC(CCC#N)[N+](=O)[O-] + [H][H] (hydrogen) -> C=CCC(CCC#N)[N+](=O)[O-] | hydrogenation of the C#C bond to C=C | -1.808 | -1.428 |
| C#CCC(CCC#N)[N+](=O)[O-] + C (methane) -> C#CC (propyne) + CC(CCC#N)[N+](=O)[O-] | exchange of groups with methane | 0.011 | -0.043 |
| C#CCC(CCC#N)[N+](=O)[O-] + ClCl (chlorine) -> C#CCC(CC(Cl)C#N)[N+](=O)[O-] + Cl (hydrogen chloride) | chlorination of a saturated carbon | -1.008 | -0.970 |
| C#CCC(CCC(C)(C)C)C1CC1 + ClCl (chlorine) -> C#CCC(CCC(C)(C)C)C1CC1Cl + Cl (hydrogen chloride) | chlorination of a saturated carbon | -1.235 | -1.198 |
| C#CCC(CCC(C)(C)C)C1CC1 + [H][H] (hydrogen) -> C=CCC(CCC(C)(C)C)C1CC1 | hydrogenation of the C#C bond to C=C | -1.697 | -1.324 |
| C#CCC(CCC(C)(C)C)C1CC1 + [H][H] (hydrogen) -> C#CCC(CCC)CCC(C)(C)C | opening of the three-membered ring with hydrogen | -1.514 | -1.186 |
| C#CCC(CCC(C)(C)C)C1CC1 + [H][H] (hydrogen) -> C#CCC(CCC(C)(C)C)C(C)C | opening of the three-membered ring with hydrogen | -1.532 | -1.179 |
| C#CCC(CCC(C)(C)C)C1CC1 + C (methane) -> C#CCCCCC(C)(C)C + CC1CC1 (methylcyclopropane) | exchange of groups with methane | 0.221 | 0.106 |
| C#CCC(CCC(C)(C)C)C1CC1 + ClCl (chlorine) -> C#CCC(CCC(C)(C)CCl)C1CC1 + Cl (hydrogen chloride) | chlorination of a saturated carbon | -1.213 | -1.175 |
| C#CCC(CCC(C)(C)C)C1CC1 + C (methane) -> C#CCC (ethylacetylene) + CC(C)(C)CCCC1CC1 | exchange of groups with methane | 0.224 | 0.099 |
| C#CCC(CCC1CC1)c1ccccc1 + O[N+](=O)[O-] (nitric acid) -> C#CCC(CCC1CC1)c1ccc([N+](=O)[O-])cc1 + O (water) | nitration of the aromatic ring with nitric acid | -1.337 | -1.264 |
| C#CCC(CCC1CC1)c1ccccc1 + ClCl (chlorine) -> C#CCC(CCC1CC1)c1cccc(Cl)c1 + Cl (hydrogen chloride) | chlorination of the aromatic ring | -1.283 | -1.249 |
| C#CCC(CCC1CC1)c1ccccc1 + [H][H] (hydrogen) -> C#CCC(CCC(C)C)c1ccccc1 | opening of the three-membered ring with hydrogen | -1.615 | -1.266 |
| C#CCC(CCC1CC1)c1ccccc1 + C (methane) -> C#CCCCCC1CC1 + Cc1ccccc1 (toluene) | exchange of groups with methane | 0.203 | 0.054 |
| C#CCC(CCC1CC1)c1ccccc1 + O[N+](=O)[O-] (nitric acid) -> C#CCC(CCC1CC1)c1ccccc1[N+](=O)[O-] + O (water) | nitration of the aromatic ring with nitric acid | -1.185 | -1.102 |
| C#CCC(CCC1CC1)c1ccccc1 + ClCl (chlorine) -> C#CCC(CCC1CC1)c1ccc(Cl)cc1 + Cl (hydrogen chloride) | chlorination of the aromatic ring | -1.269 | -1.237 |
| C#CCC(CCC1CC1)c1ccccc1 + C (methane) -> C#CCCc1ccccc1 + CCCC1CC1 | exchange of groups with methane | 0.208 | 0.070 |
| C#CCC(CCC1CC1)c1ccccc1 + [H][H] (hydrogen) -> C#CCC(CCCCC)c1ccccc1 | opening of the three-membered ring with hydrogen | -1.545 | -1.205 |
| C#CCC(CCF)C(C)(C)C + [H][H] (hydrogen) -> C=CCC(CCF)C(C)(C)C | hydrogenation of the C#C bond to C=C | -1.698 | -1.325 |
| C#CCC(CCF)C(C)(C)C + ClCl (chlorine) -> C#CCC(C(Cl)CF)C(C)(C)C + Cl (hydrogen chloride) | chlorination of a saturated carbon | -1.152 | -1.097 |
| C#CCC(CCF)C(C)(C)C + C (methane) -> C#CCC(C)CCF + CC(C)C (isobutane) | exchange of groups with methane | 0.031 | -0.072 |
| C#CCC(CCF)C(C)(C)C + ClCl (chlorine) -> C#CCC(CCF)C(C)(C)CCl + Cl (hydrogen chloride) | chlorination of a saturated carbon | -1.214 | -1.196 |
| C#CCC(CCF)C(C)(C)C + C (methane) -> C#CCC(CC)C(C)(C)C + CF (fluoromethane) | exchange of groups with methane | 0.291 | 0.233 |
| C#CCC(CCF)C(C)=O + [H][H] (hydrogen) -> C=CCC(CCF)C(C)=O | hydrogenation of the C#C bond to C=C | -1.686 | -1.332 |
| C#CCC(CCF)C(C)=O + O (water) -> C#CCC(CCF)C(C)(O)O | hydration of the carbonyl group | -0.178 | 0.376 |
| C#CCC(CCF)C(C)=O + ClCl (chlorine) -> C#CC(Cl)C(CCF)C(C)=O + Cl (hydrogen chloride) | chlorination of a saturated carbon | -1.165 | -1.137 |
| C#CCC(CCF)C(C)=O + CN (methylamine) -> C#CCC(CCF)C(C)=NC + O (water) | imine formation with methylamine | -0.029 | 0.009 |
| C#CCC(CCF)C(C)=O + [H][H] (hydrogen) -> C#CCC(CCF)C(C)O | hydrogenation of the C=O bond | -0.602 | -0.173 |
| C#CCC(CCF)C(C)=O + C#N (hydrogen cyanide) -> C#CCC(CCF)C(C)(O)C#N | addition of hydrogen cyanide to the carbonyl group | -0.385 | 0.132 |
| C#CCC(CCF)C(C)=O + CO (methanol) -> C#CCC(CCF)C(C)(O)OC | addition of methanol to the carbonyl group | -0.261 | 0.345 |
| C#CCC(CCF)C(C)=O + C (methane) -> C#CCC(CC)C(C)=O + CF (fluoromethane) | exchange of groups with methane | 0.255 | 0.192 |
| C#CCC(CCOC(C)=O)OC + C (methane) -> C#CCCOC + CCCOC(C)=O | exchange of groups with methane | 0.271 | 0.135 |
| C#CCC(CCOC(C)=O)OC + C (methane) -> C#CCC(CC)OC + COC(C)=O (methyl acetate) | exchange of groups with methane | 0.249 | 0.121 |
| C#CCC(CCOC(C)=O)OC + ClCl (chlorine) -> C#CCC(OC)C(Cl)COC(C)=O + Cl (hydrogen chloride) | chlorination of a saturated carbon | -1.172 | -1.124 |
| C#CCC(CCOC(C)=O)OC + O (water) -> C#CCC(CCO)OC + CC(=O)O (acetic acid) | hydrolysis of the C(=O)-O bond | 0.201 | 0.116 |
| C#CCC(CCOC(C)=O)OC + ClCl (chlorine) -> C#CCC(Cl)(CCOC(C)=O)OC + Cl (hydrogen chloride) | chlorination of a saturated carbon | -1.427 | -1.341 |
| C#CCC(CCOC(C)=O)OC + [H][H] (hydrogen) -> C=CCC(CCOC(C)=O)OC | hydrogenation of the C#C bond to C=C | -1.714 | -1.345 |